Bonds broken and formed (computed, isolated molecules, 298.15 K, bond dissociation enthalpies in kcal/mol, ±0.5 kcal/mol)

C=CC(C#N)OC#N + methane, C -> acetonitrile, CC#N + C=CCOC#N; broken C-C in C=CC(C#N)OC#N 98.0, C-H in methane, C 104.7; formed C-C in acetonitrile, CC#N 122.3, C-H in C=CCOC#N 85.9; ΔH 202.7 - 208.2 = -5.5 kcal/mol

C=CC(C)OC#N + hydrogen peroxide, OO -> C=CC(C)OO + N#CO; broken O-C in C=CC(C)OC#N 111.5, O-O in hydrogen peroxide, OO 50.1; formed O-O in C=CC(C)OO 45.8, C-O in N#CO 117.6; ΔH 161.6 - 163.4 = -1.8 kcal/mol

C=CC(Cl)OC#N + hydrogen bromide, Br -> C=CBr + N#COCCl; broken C-C in C=CC(Cl)OC#N 101.4, Br-H in hydrogen bromide, Br 87.2; formed C-Br in C=CBr 79.8, C-H in N#COCCl 99.2; ΔH 188.6 - 179.0 = 9.6 kcal/mol

C=CC(OC#N)C1CC1 + methane, C -> COC#N + allylcyclopropane, C=CCC1CC1; broken O-C in C=CC(OC#N)C1CC1 52.8, C-H in methane, C 104.7; formed O-C in COC#N 64.2, C-H in allylcyclopropane, C=CCC1CC1 83.5; ΔH 157.5 - 147.7 = 9.8 kcal/mol